Conformers, calculated (gas phase, atoms numbered as in the SMILES, hydrogens last, ±0.4 kJ/mol)

**OCCC[C@H]1C[C@@H](S)NCC[C@@H]1Br**

conformer: shape | relative energy (kJ/mol)
1: H14-O1-C2-C3 67°; O1-C2-C3-C4 62°; C2-C3-C4-C5 -179°; C3-C4-C5-C6 73°; C6-C7-S8-H25 -169° | 0.00
2: H14-O1-C2-C3 71°; O1-C2-C3-C4 72°; C2-C3-C4-C5 -62°; C3-C4-C5-C6 92°; C6-C7-S8-H25 72° | 2.92
3: H14-O1-C2-C3 -63°; O1-C2-C3-C4 -59°; C2-C3-C4-C5 -180°; C3-C4-C5-C6 74°; C6-C7-S8-H25 -50° | 5.81
4: H14-O1-C2-C3 180°; O1-C2-C3-C4 -62°; C2-C3-C4-C5 -178°; C3-C4-C5-C6 73°; C6-C7-S8-H25 -49° | 6.08
5: H14-O1-C2-C3 179°; O1-C2-C3-C4 173°; C2-C3-C4-C5 62°; C3-C4-C5-C6 68°; C6-C7-S8-H25 -50° | 6.83

**CP(C)[C@@H]1C[C@](C)(CN)C1**

1: C1-P2-C4-C5 -179°; C5-C6-C8-N9 66°; C6-C8-N9-H25 -57° | 0.00
2: C1-P2-C4-C5 -178°; C5-C6-C8-N9 68°; C6-C8-N9-H25 -168° | 0.52
3: C1-P2-C4-C5 -179°; C5-C6-C8-N9 -52°; C6-C8-N9-H25 60° | 0.74
4: C1-P2-C4-C5 -56°; C5-C6-C8-N9 -52°; C6-C8-N9-H25 165° | 1.80
5: C1-P2-C4-C5 65°; C5-C6-C8-N9 66°; C6-C8-N9-H25 -57° | 1.99

**CP(C)[C@@H]1C[C@@](C)(CN)C1**

1: C1-P2-C4-C5 -179°; C5-C6-C8-N9 -71°; C6-C8-N9-H25 -62° | 0.00
2: C1-P2-C4-C5 -78°; C5-C6-C8-N9 -67°; C6-C8-N9-H25 -72° | 1.87
3: C1-P2-C4-C5 -178°; C5-C6-C8-N9 49°; C6-C8-N9-H25 -168° | 2.17
4: C1-P2-C4-C5 -56°; C5-C6-C8-N9 -71°; C6-C8-N9-H25 -62° | 2.43
5: C1-P2-C4-C5 64°; C5-C6-C8-N9 -70°; C6-C8-N9-H25 167° | 2.49